Relaxed molecules: calculated positions (Å); atoms in no particular order

atom x y z
H1 -2.169 2.936 -0.923
H2 2.178 0.495 -1.136
N3 -0.391 0.346 -0.383
O4 -0.525 -2.588 1.418
O5 -1.467 1.706 1.072
H6 1.733 -2.054 0.608
C7 -1.187 1.403 -0.088
H8 -1.728 0.153 1.789
H9 -0.346 -0.038 -1.313
C10 0.251 -0.440 0.648
C11 2.329 -0.546 -0.885
N12 -1.687 2.087 -1.156
O13 -1.764 -0.820 1.932
C14 -0.716 -1.404 1.359
H15 0.631 0.244 1.411
H16 -1.195 2.071 -2.030
O17 1.310 -1.434 -1.373
C18 1.405 -1.198 0.033
H19 3.338 -0.923 -0.982

Bonds of each atom but hydrogen, with their lengths:
N3: C7 1.356, H9 1.007, C10 1.447
O4: C14 1.201
O5: C7 1.231
C7: N3 1.356, O5 1.231, N12 1.363
C10: N3 1.447, C14 1.539, H15 1.093, C18 1.511
C11: H2 1.081, O17 1.437, C18 1.457, H19 1.081
N12: H1 1.004, C7 1.363, H16 1.003
O13: H8 0.984, C14 1.330
C14: O4 1.201, C10 1.539, O13 1.330
O17: C11 1.437, C18 1.429
C18: H6 1.082, C10 1.511, C11 1.457, O17 1.429

Double bonds: O4=C14, O5=C7

SMILES: NC(=O)N[C@@H](C(=O)O)[C@@H]1CO1

Atoms in the order of the SMILES: N12, C7, O5, N3, C10, C14, O4, O13, C18, C11, O17

atom x y z
H1 2.040 -0.890 2.677
H2 -3.663 -0.220 -2.411
C3 2.581 -0.304 0.623
C4 -3.569 -0.574 -1.381
H5 1.612 2.535 -0.455
H6 -2.180 1.568 -1.833
C7 2.152 -1.281 1.671
C8 -2.100 1.139 -0.826
C9 -0.719 1.477 -0.303
H10 -0.190 -0.396 0.529
C11 0.267 0.361 -0.112
C12 1.596 0.841 0.449
O13 -2.303 -0.248 -0.849
H14 1.416 1.307 1.425
H15 2.715 -0.808 -0.336
H16 -4.371 -0.133 -0.783
H17 1.596 -3.231 2.248
H18 2.003 -2.998 0.460
H19 0.416 -0.125 -1.081
C20 1.902 -2.571 1.449
H21 -3.659 -1.655 -1.362
H22 3.540 0.140 0.894
O23 -0.452 2.643 -0.085
O24 2.206 1.778 -0.421
H25 -2.836 1.646 -0.193

Bonds of each atom but hydrogen, with their lengths:
C3: C7 1.496, C12 1.520, H15 1.092, H22 1.091
C4: H2 1.093, O13 1.411, H16 1.093, H21 1.085
C7: H1 1.085, C3 1.496, C20 1.333
C8: H6 1.097, C9 1.515, O13 1.402, H25 1.095
C9: C8 1.515, C11 1.501, O23 1.216
C11: C9 1.501, H10 1.092, C12 1.520, H19 1.094
C12: C3 1.520, C11 1.520, H14 1.096, O24 1.417
O13: C4 1.411, C8 1.402
C20: C7 1.333, H17 1.081, H18 1.082
O23: C9 1.216
O24: H5 0.963, C12 1.417

Double bonds: C7=C20, C9=O23

SMILES: C=CC[C@@H](O)CC(=O)COC

Atoms in the order of the SMILES: C20, C7, C3, C12, O24, C11, C9, O23, C8, O13, C4

atom x y z
H1 0.263 -2.045 0.204
C2 0.540 -0.466 -1.986
O3 0.196 -1.815 -2.278
C4 1.259 1.029 3.573
H5 1.711 2.015 3.661
H6 -1.930 -0.961 -0.731
C7 1.093 1.199 -0.224
H8 -3.298 -0.432 -3.430
C9 -3.206 -0.591 -2.363
C10 1.078 0.642 2.133
C11 0.717 -0.099 -0.557
H12 1.558 2.578 1.349
H13 -4.114 -0.574 -1.778
H14 1.897 0.315 4.093
C15 -0.772 -0.796 -2.580
H16 0.302 1.051 4.096
H17 -0.893 -0.614 -3.643
C18 1.266 1.564 1.106
H19 1.277 -0.043 -2.662
H20 0.573 -1.397 2.569
C21 0.533 -1.031 0.462
C22 0.712 -0.661 1.789
C23 -2.017 -0.797 -1.798
H24 1.253 1.930 -1.007

Bonds of each atom but hydrogen, with their lengths:
C2: O3 1.422, C11 1.486, C15 1.478, H19 1.086
O3: C2 1.422, C15 1.438
C4: H5 1.088, C10 1.502, H14 1.090, H16 1.091
C7: C11 1.392, C18 1.390, H24 1.083
C9: H8 1.083, H13 1.080, C23 1.332
C10: C4 1.502, C18 1.393, C22 1.396
C11: C2 1.486, C7 1.392, C21 1.393
C15: C2 1.478, O3 1.438, H17 1.085, C23 1.470
C18: C7 1.390, C10 1.393, H12 1.083
C21: H1 1.081, C11 1.393, C22 1.389
C22: C10 1.396, H20 1.081, C21 1.389
C23: H6 1.083, C9 1.332, C15 1.470

Double bond: C9=C23
Aromatic bonds: C7:C11, C7:C18, C10:C18, C10:C22, C11:C21, C21:C22

SMILES: C=C[C@@H]1O[C@@H]1c1ccc(C)cc1

Atoms in the order of the SMILES: C9, C23, C15, O3, C2, C11, C21, C22, C10, C4, C18, C7